Calculated reaction thermochemistry (isolated molecules, 298.15 K, ±2 kJ/mol)

{"reaction": "NC(=O)C1C=CC=C1 + Cl = NC(=O)C1C=CCC1Cl", "type": "addition of hydrogen chloride to the C=C bond", "reaction_enthalpy_kj_per_mol": -48.3, "gibbs_energy_of_reaction_kj_per_mol": -3.0}
{"reaction": "NC(=O)C1C=CC=C1 + Cl = NC(=O)C1C=CC(Cl)C1", "type": "addition of hydrogen chloride to the C=C bond", "reaction_enthalpy_kj_per_mol": -51.3, "gibbs_energy_of_reaction_kj_per_mol": -5.1}
{"reaction": "NC(=O)C1C=CC=C1 + BrBr = NC(=O)C1C=CC(Br)C1Br", "type": "addition of bromine to the C=C bond", "reaction_enthalpy_kj_per_mol": -102.4, "gibbs_energy_of_reaction_kj_per_mol": -54.4}
{"reaction": "NC(=O)C1C=CC=C1 + Br = NC(=O)C1C=CCC1Br", "type": "addition of hydrogen bromide to the C=C bond", "reaction_enthalpy_kj_per_mol": -55.6, "gibbs_energy_of_reaction_kj_per_mol": -10.2}
{"reaction": "O=C(O)CC1C=CC=C1 + BrBr = O=C(O)CC1C=CC(Br)C1Br", "type": "addition of bromine to the C=C bond", "reaction_enthalpy_kj_per_mol": -107.4, "gibbs_energy_of_reaction_kj_per_mol": -58.7}
{"reaction": "O=C(O)CC1C=CC=C1 + Br = O=C(O)CC1C=CCC1Br", "type": "addition of hydrogen bromide to the C=C bond", "reaction_enthalpy_kj_per_mol": -56.8, "gibbs_energy_of_reaction_kj_per_mol": -11.9}
{"reaction": "O=C(O)CC1C=CC=C1 + O = O=C(O)CC1C=CC(O)C1", "type": "addition of water to the C=C bond", "reaction_enthalpy_kj_per_mol": -26.4, "gibbs_energy_of_reaction_kj_per_mol": 20.3}
{"reaction": "O=C(O)CC1C=CC=C1 + O = O=C(O)CC1C=CCC1O", "type": "addition of water to the C=C bond", "reaction_enthalpy_kj_per_mol": -36.1, "gibbs_energy_of_reaction_kj_per_mol": 12.7}
{"reaction": "OB(O)C1C=CC=C1 + [H][H] = OB(O)C1C=CCC1", "type": "hydrogenation of the C=C bond", "reaction_enthalpy_kj_per_mol": -86.7, "gibbs_energy_of_reaction_kj_per_mol": -50.2}
{"reaction": "OB(O)C1C=CC=C1 + Cl = OB(O)C1C=CC(Cl)C1", "type": "addition of hydrogen chloride to the C=C bond", "reaction_enthalpy_kj_per_mol": -42.0, "gibbs_energy_of_reaction_kj_per_mol": 4.7}
{"reaction": "OB(O)C1C=CC=C1 + Br = OB(O)C1C=CCC1Br", "type": "addition of hydrogen bromide to the C=C bond", "reaction_enthalpy_kj_per_mol": -42.9, "gibbs_energy_of_reaction_kj_per_mol": 2.9}
{"reaction": "OB(O)C1C=CC=C1 + O = OB(O)C1C=CCC1O", "type": "addition of water to the C=C bond", "reaction_enthalpy_kj_per_mol": -23.2, "gibbs_energy_of_reaction_kj_per_mol": 26.7}